## Computed bond strengths (isolated molecules, 298.15 K, machine-learned potential, ±0.5 kcal/mol)

### CN(C)c1ccncc1

bond: radicals formed, bond dissociation enthalpy (kcal/mol)
- C-N: [CH3] (methyl radical) + C[N]c1ccncc1, 74.5
- C-N: C[N]C + [c]1ccncc1, 96.8
- C-H: [CH2]N(C)c1ccncc1 + [H] (hydrogen atom), 90.8
- C-H: CN(C)c1[c]cncc1 + [H] (hydrogen atom), 112.0
- C-H: CN(C)c1c[c]ncc1 + [H] (hydrogen atom), 107.1

### CSC(C)CC(C)(C)C

- C-S: [CH3] (methyl radical) + CC([S])CC(C)(C)C, 72.8
- C-S: C[S] + C[CH]CC(C)(C)C, 69.6
- C-C: CS[CH]CC(C)(C)C + [CH3] (methyl radical), 79.4
- C-C: C[CH]SC + [CH2]C(C)(C)C, 80.0
- C-C: [CH2]C(C)SC + C[C](C)C (tert-butyl radical), 83.1
- C-C: CSC(C)C[C](C)C + [CH3] (methyl radical), 84.8
- C-H: [CH2]SC(C)CC(C)(C)C + [H] (hydrogen atom), 93.0
- C-H: CS[C](C)CC(C)(C)C + [H] (hydrogen atom), 90.3
- C-H: [CH2]C(CC(C)(C)C)SC + [H] (hydrogen atom), 100.1
- C-H: CSC(C)[CH]C(C)(C)C + [H] (hydrogen atom), 96.0
- C-H: [CH2]C(C)(C)CC(C)SC + [H] (hydrogen atom), 101.7

### OCCC1CCCC1F

- C-O: [OH] (hydroxyl radical) + [CH2]CC1CCCC1F, 94.5
- C-C: [CH2]O + [CH2]C1CCCC1F, 86.8
- C-C: [CH2]CO + FC1[CH]CCC1, 87.2
- C-F: OCCC1[CH]CCC1 + [F] (fluorine atom), 113.6
- O-H: [O]CCC1CCCC1F + [H] (hydrogen atom), 104.8
- C-H: O[CH]CC1CCCC1F + [H] (hydrogen atom), 93.8
- C-H: OC[CH]C1CCCC1F + [H] (hydrogen atom), 99.3
- C-H: OCC[C]1CCCC1F + [H] (hydrogen atom), 93.0
- C-H: OCCC1[CH]CCC1F + [H] (hydrogen atom), 96.7
- C-H: OCCC1C[CH]CC1F + [H] (hydrogen atom), 96.6
- C-H: OCCC1CC[CH]C1F + [H] (hydrogen atom), 96.9
- C-H: OCCC1CCC[C]1F + [H] (hydrogen atom), 98.3

### CSc1nonc1NO

- C-S: [CH3] (methyl radical) + ONc1nonc1[S], 71.6
- C-S: C[S] + ONc1[c]non1, 94.6
- C-N: CSc1[c]non1 + [NH]O, 90.9
- N-O: CSc1nonc1[NH] + [OH] (hydroxyl radical), 50.5
- C-H: [CH2]Sc1nonc1NO + [H] (hydrogen atom), 96.2
- N-H: CSc1nonc1[N]O + [H] (hydrogen atom), 78.8
- O-H: CSc1nonc1N[O] + [H] (hydrogen atom), 75.7

### N#CC(C=O)CC=O

- C-C: [C]#N + O=C[CH]CC=O, 107.7
- C-C: N#C[CH]CC=O + [CH]=O (formyl radical), 73.3
- C-C: N#C[CH]C=O + [CH2]C=O, 70.8
- C-C: [CH2]C(C#N)C=O + [CH]=O (formyl radical), 85.2
- C-H: N#C[C](C=O)CC=O + [H] (hydrogen atom), 86.3
- C-H: N#CC([C]=O)CC=O + [H] (hydrogen atom), 92.1
- C-H: N#CC([CH]C=O)C=O + [H] (hydrogen atom), 94.5
- C-H: N#CC(C=O)C[C]=O + [H] (hydrogen atom), 91.0

### CC(=O)OCC1CCC1

- C-C: [CH3] (methyl radical) + O=[C]OCC1CCC1, 93.9
- C-O: C[C]=O (acetyl radical) + [O]CC1CCC1, 99.4
- C-O: CC([O])=O + [CH2]C1CCC1, 88.2
- C-C: [CH2]OC(C)=O + [CH]1CCC1, 90.3
- C-H: [CH2]C(=O)OCC1CCC1 + [H] (hydrogen atom), 98.4
- C-H: CC(=O)O[CH]C1CCC1 + [H] (hydrogen atom), 96.7
- C-H: CC(=O)OC[C]1CCC1 + [H] (hydrogen atom), 99.2
- C-H: CC(=O)OCC1[CH]CC1 + [H] (hydrogen atom), 100.4
- C-H: CC(=O)OCC1C[CH]C1 + [H] (hydrogen atom), 99.8

### S=CCC1CO1

- C-C: [CH]=S + [CH2]C1CO1, 82.1
- C-C: [CH2]C=S + [CH]1CO1, 75.8
- C-H: S=[C]CC1CO1 + [H] (hydrogen atom), 91.1
- C-H: S=C[CH]C1CO1 + [H] (hydrogen atom), 78.1
- C-H: S=CC[C]1CO1 + [H] (hydrogen atom), 102.2
- C-H: S=CCC1[CH]O1 + [H] (hydrogen atom), 104.0

### CSSCCO

- C-S: [CH3] (methyl radical) + OCCS[S], 59.5
- S-S: C[S] + OCC[S], 64.8
- C-S: CS[S] + [CH2]CO, 60.7
- C-C: [CH2]SSC + [CH2]O, 82.6
- C-O: [CH2]CSSC + [OH] (hydroxyl radical), 94.4
- C-H: [CH2]SSCCO + [H] (hydrogen atom), 95.4
- C-H: CSS[CH]CO + [H] (hydrogen atom), 96.1
- C-H: CSSC[CH]O + [H] (hydrogen atom), 93.9
- O-H: CSSCC[O] + [H] (hydrogen atom), 106.2